**Computed bonds broken and formed (gas phase, 298.15 K, bond dissociation enthalpies in kcal/mol, from a machine-learned potential, ±0.5 kcal/mol)**

CCCc1ccc(Cl)cc1 + [H][H] (hydrogen) -> CCC (propane) + Clc1ccccc1 (chlorobenzene): ΔH -7.2 kcal/mol
  broken: C-C in CCCc1ccc(Cl)cc1 103.5, H-H in [H][H] (hydrogen) 104.1
  formed: C-H in CCC (propane) 101.4, C-H in Clc1ccccc1 (chlorobenzene) 113.4